A relaxed molecule: calculated positions (nm); atoms in the order of the SMILES, hydrogens last

C1: at (0.3483, -0.0632, 0.1162)
C2: at (0.2362, 0.0235, 0.0634)
Cl3: at (0.2669, 0.1947, 0.1113)
C4: at (0.2220, 0.0146, -0.0874)
C5: at (0.1060, 0.0958, -0.1455)
C6: at (-0.0268, 0.0537, -0.0889)
C7: at (-0.0901, 0.1293, 0.0096)
C8: at (-0.2107, 0.0878, 0.0649)
C9: at (-0.2692, -0.0305, 0.0216)
C10: at (-0.3965, -0.0781, 0.0848)
F11: at (-0.4733, 0.0234, 0.1256)
F12: at (-0.3727, -0.1543, 0.1927)
F13: at (-0.4696, -0.1522, 0.0008)
C14: at (-0.2076, -0.1072, -0.0766)
C15: at (-0.0873, -0.0649, -0.1312)
H16: at (0.4428, -0.0357, 0.0695)
H17: at (0.3586, -0.0527, 0.2239)
H18: at (0.3271, -0.1676, 0.0929)
H19: at (0.1420, -0.0018, 0.1116)
H20: at (0.3158, 0.0462, -0.1336)
H21: at (0.2076, -0.0911, -0.1118)
H22: at (0.1054, 0.0829, -0.2538)
H23: at (0.1226, 0.2015, -0.1253)
H24: at (-0.0443, 0.2213, 0.0435)
H25: at (-0.2592, 0.1474, 0.1408)
H26: at (-0.2539, -0.1987, -0.1107)
H27: at (-0.0400, -0.1244, -0.2083)

Bonds of each atom but hydrogen, with their lengths:
C1: C2 0.1512, H16 0.1089, H17 0.1087, H18 0.1090
C2: C1 0.1512, Cl3 0.1804, C4 0.1517, H19 0.1088
Cl3: C2 0.1804
C4: C2 0.1517, C5 0.1531, H20 0.1092, H21 0.1094
C5: C4 0.1531, C6 0.1504, H22 0.1091, H23 0.1089
C6: C5 0.1504, C7 0.1394, C15 0.1397
C7: C6 0.1394, C8 0.1390, H24 0.1082
C8: C7 0.1390, C9 0.1389, H25 0.1080
C9: C8 0.1389, C10 0.1499, C14 0.1390
C10: C9 0.1499, F11 0.1337, F12 0.1342, F13 0.1338
F11: C10 0.1337
F12: C10 0.1342
F13: C10 0.1338
C14: C9 0.1390, C15 0.1387, H26 0.1081
C15: C6 0.1397, C14 0.1387, H27 0.1083

Aromatic bonds: C6:C7, C6:C15, C7:C8, C8:C9, C9:C14, C14:C15

SMILES: C[C@@H](Cl)CCc1ccc(C(F)(F)F)cc1